**Tautomers (computed, gas phase, 298.15 K, ±3 kJ/mol)**

tautomer A	tautomer B	ΔH (A to B) (kJ/mol)	ΔG (A to B) (kJ/mol)
C=C(O)Oc1cc2cccc(Cl)c2[nH]1	CC(=O)Oc1cc2cccc(Cl)c2[nH]1	-110.4	-112.1
C=C(O)Oc1cc2cccc(O)c2[nH]1	CC(=O)Oc1cc2cccc(O)c2[nH]1	-109.3	-111.2
C=C(O)Oc1cccc2cc(OC(C)=O)[nH]c12	CC(=O)Oc1cc2cccc(OC(C)=O)c2[nH]1	-101.7	-103.5
C=C(O)Oc1cc2cccc(OC(=C)O)c2[nH]1	CC(=O)Oc1cc2cccc(OC(C)=O)c2[nH]1	-211.3	-215.4
C=C(O)Oc1cc2cccc(OC(C)=O)c2[nH]1	CC(=O)Oc1cc2cccc(OC(C)=O)c2[nH]1	-107.4	-110.2
C=C(O)Oc1cc2cccc(S(C)(=O)=O)c2[nH]1	CC(=O)Oc1cc2cccc(S(C)(=O)=O)c2[nH]1	-108.3	-110.5